Bond lengths and angles, computed (gas phase, atoms numbered as in the SMILES, hydrogens last)

CN(CC1CC1)C(=O)CC(F)(F)F

{"bond": "C1-N2", "length_angstrom": 1.450}
{"bond": "N2-C3", "length_angstrom": 1.460}
{"bond": "C3-C4", "length_angstrom": 1.504}
{"bond": "C4-C5", "length_angstrom": 1.503}
{"bond": "C5-C6", "length_angstrom": 1.504}
{"bond": "N2-C7", "length_angstrom": 1.358}
{"bond": "C7=O8", "length_angstrom": 1.221}
{"bond": "C7-C9", "length_angstrom": 1.523}
{"bond": "C9-C10", "length_angstrom": 1.508}
{"bond": "C10-F11", "length_angstrom": 1.330}
{"bond": "C10-F12", "length_angstrom": 1.339}
{"bond": "C10-F13", "length_angstrom": 1.343}
{"bond": "C6-C4", "length_angstrom": 1.500}

{"angle": "C1-N2-C3", "value_degrees": 116.2}
{"angle": "C1-N2-C7", "value_degrees": 125.7}
{"angle": "C3-N2-C7", "value_degrees": 116.5}
{"angle": "N2-C3-C4", "value_degrees": 112.8}
{"angle": "C3-C4-C5", "value_degrees": 119.8}
{"angle": "C3-C4-C6", "value_degrees": 118.6}
{"angle": "C5-C4-C6", "value_degrees": 60.1}
{"angle": "C4-C5-C6", "value_degrees": 59.8}
{"angle": "C5-C6-C4", "value_degrees": 60.1}
{"angle": "N2-C7-O8", "value_degrees": 122.3}
{"angle": "N2-C7-C9", "value_degrees": 118.9}
{"angle": "O8-C7-C9", "value_degrees": 118.7}
{"angle": "C7-C9-C10", "value_degrees": 112.7}
{"angle": "C9-C10-F11", "value_degrees": 112.4}

CC(=O)[C@H]1C[C@H]1CO

{"bond": "C1-C2", "length_angstrom": 1.505}
{"bond": "C2=O3", "length_angstrom": 1.220}
{"bond": "C2-C4", "length_angstrom": 1.479}
{"bond": "C4-C5", "length_angstrom": 1.520}
{"bond": "C5-C6", "length_angstrom": 1.480}
{"bond": "C6-C7", "length_angstrom": 1.521}
{"bond": "C7-O8", "length_angstrom": 1.406}
{"bond": "C6-C4", "length_angstrom": 1.527}

{"angle": "C1-C2-O3", "value_degrees": 120.8}
{"angle": "C1-C2-C4", "value_degrees": 115.9}
{"angle": "O3-C2-C4", "value_degrees": 123.4}
{"angle": "C2-C4-C5", "value_degrees": 119.7}
{"angle": "C2-C4-C6", "value_degrees": 121.8}
{"angle": "C5-C4-C6", "value_degrees": 58.1}
{"angle": "C4-C5-C6", "value_degrees": 61.2}
{"angle": "C5-C6-C7", "value_degrees": 121.4}
{"angle": "C5-C6-C4", "value_degrees": 60.7}
{"angle": "C7-C6-C4", "value_degrees": 123.4}
{"angle": "C6-C7-O8", "value_degrees": 115.0}

CC(C)(CCF)[C@]1(C)S[C@@H](Cc2ccncc2)C[C@H](C#N)S1

{"bond": "C1-C2", "length_angstrom": 1.533}
{"bond": "C2-C3", "length_angstrom": 1.530}
{"bond": "C2-C4", "length_angstrom": 1.544}
{"bond": "C4-C5", "length_angstrom": 1.514}
{"bond": "C5-F6", "length_angstrom": 1.389}
{"bond": "C2-C7", "length_angstrom": 1.571}
{"bond": "C7-C8", "length_angstrom": 1.530}
{"bond": "C7-S9", "length_angstrom": 1.843}
{"bond": "S9-C10", "length_angstrom": 1.815}
{"bond": "C10-C11", "length_angstrom": 1.531}
{"bond": "C11-C12", "length_angstrom": 1.502}
{"bond": "C12:C13", "length_angstrom": 1.391}
{"bond": "C13:C14", "length_angstrom": 1.390}
{"bond": "C14:N15", "length_angstrom": 1.335}
{"bond": "N15:C16", "length_angstrom": 1.336}
{"bond": "C16:C17", "length_angstrom": 1.389}
{"bond": "C10-C18", "length_angstrom": 1.525}
{"bond": "C18-C19", "length_angstrom": 1.536}
{"bond": "C19-C20", "length_angstrom": 1.460}
{"bond": "C20#N21", "length_angstrom": 1.157}
{"bond": "C19-S22", "length_angstrom": 1.820}
{"bond": "S22-C7", "length_angstrom": 1.842}
{"bond": "C17:C12", "length_angstrom": 1.392}

{"angle": "C1-C2-C3", "value_degrees": 108.2}
{"angle": "C1-C2-C4", "value_degrees": 110.4}
{"angle": "C1-C2-C7", "value_degrees": 108.8}
{"angle": "C3-C2-C4", "value_degrees": 109.1}
{"angle": "C3-C2-C7", "value_degrees": 111.3}
{"angle": "C4-C2-C7", "value_degrees": 109.0}
{"angle": "C2-C4-C5", "value_degrees": 114.5}
{"angle": "C4-C5-F6", "value_degrees": 108.3}
{"angle": "C2-C7-C8", "value_degrees": 112.5}
{"angle": "C2-C7-S9", "value_degrees": 111.9}
{"angle": "C2-C7-S22", "value_degrees": 108.0}
{"angle": "C8-C7-S9", "value_degrees": 104.3}
{"angle": "C8-C7-S22", "value_degrees": 109.3}
{"angle": "S9-C7-S22", "value_degrees": 110.8}

CC(=O)Oc1ccc(N(C)C)cc1

{"bond": "C1-C2", "length_angstrom": 1.499}
{"bond": "C2=O3", "length_angstrom": 1.199}
{"bond": "C2-O4", "length_angstrom": 1.360}
{"bond": "O4-C5", "length_angstrom": 1.396}
{"bond": "C5:C6", "length_angstrom": 1.384}
{"bond": "C6:C7", "length_angstrom": 1.387}
{"bond": "C7:C8", "length_angstrom": 1.405}
{"bond": "C8-N9", "length_angstrom": 1.393}
{"bond": "N9-C10", "length_angstrom": 1.449}
{"bond": "N9-C11", "length_angstrom": 1.448}
{"bond": "C8:C12", "length_angstrom": 1.404}
{"bond": "C12:C13", "length_angstrom": 1.389}
{"bond": "C13:C5", "length_angstrom": 1.381}

{"angle": "C1-C2-O3", "value_degrees": 126.0}
{"angle": "C1-C2-O4", "value_degrees": 109.8}
{"angle": "O3-C2-O4", "value_degrees": 124.1}
{"angle": "C2-O4-C5", "value_degrees": 117.7}
{"angle": "O4-C5-C6", "value_degrees": 121.6}
{"angle": "O4-C5-C13", "value_degrees": 118.0}
{"angle": "C6-C5-C13", "value_degrees": 120.3}
{"angle": "C5-C6-C7", "value_degrees": 119.8}
{"angle": "C6-C7-C8", "value_degrees": 121.3}
{"angle": "C7-C8-N9", "value_degrees": 121.1}
{"angle": "C7-C8-C12", "value_degrees": 117.6}
{"angle": "N9-C8-C12", "value_degrees": 121.3}
{"angle": "C8-N9-C10", "value_degrees": 117.2}
{"angle": "C8-N9-C11", "value_degrees": 117.1}